Bonds broken and formed (calculated, isolated molecules, 298.15 K, bond dissociation enthalpies in kJ/mol, machine-learned potential, ±2 kJ/mol)

c1nc(CSc2nnn[nH]2)ns1 + ammonia, N -> Nc1ncsn1 + CSc1nnn[nH]1
Broken: C-C in c1nc(CSc2nnn[nH]2)ns1 432, N-H in ammonia, N 449
Formed: C-N in Nc1ncsn1 467, C-H in CSc1nnn[nH]1 405
ΔH = 881 - 872 = 9 kJ/mol